# Calculated reaction enthalpies from bond strengths (gas phase, 298.15 K, bond dissociation enthalpies in kJ/mol, ±2 kJ/mol)

COC(=O)CC=NCC(=O)OC + OO → COO + COC(=O)CN=CCC(=O)O: ΔH -14.7 kJ/mol
  broken: O-C in COC(=O)CC=NCC(=O)OC 420.9, O-O in OO 209.5
  formed: O-O in COO 184.3, C-O in COC(=O)CN=CCC(=O)O 460.8